**Reaction enthalpies from bond strengths (computed, gas phase, 298.15 K, bond dissociation enthalpies in kJ/mol, ±2 kJ/mol)**

CC(=O)C1CCCC(F)N1 + hydrogen fluoride (F) → CC(=O)F + FC1CCCCN1: ΔH -4.9 kJ/mol
  broken: C-C in CC(=O)C1CCCC(F)N1 325.7, F-H in hydrogen fluoride (F) 570.3
  formed: C-F in CC(=O)F 509.2, C-H in FC1CCCCN1 391.7

CC(C)c1cc(CO)[nH]n1 + chloromethane (CCl) → methane (C) + CC(CCl)c1cc(CO)[nH]n1: ΔH -20.1 kJ/mol
  broken: H-C in CC(C)c1cc(CO)[nH]n1 426.0, C-Cl in chloromethane (CCl) 349.7
  formed: H-C in methane (C) 438.0, C-Cl in CC(CCl)c1cc(CO)[nH]n1 357.8

FC(F)(F)c1cnccc1Cl + bromine (BrBr) → hydrogen bromide (Br) + FC(F)(F)c1c(Cl)ccnc1Br: ΔH -12.9 kJ/mol
  broken: H-C in FC(F)(F)c1cnccc1Cl 453.7, Br-Br in bromine (BrBr) 192.5
  formed: H-Br in hydrogen bromide (Br) 364.7, C-Br in FC(F)(F)c1c(Cl)ccnc1Br 294.4